Calculated enthalpies of homolysis (isolated molecules, 298.15 K, ±0.02 eV)

CSCC(C)CBr

| bond | radicals formed | enthalpy of homolysis (eV) |
| --- | --- | --- |
| C-H | [CH2]C(CBr)CSC + [H] | 4.427 |
| C-H | CSCC(C)[CH]Br + [H] | 4.318 |
| C-H | [CH2]SCC(C)CBr + [H] | 4.042 |
| C-H | CS[CH]C(C)CBr + [H] | 4.018 |
| C-H | CSC[C](C)CBr + [H] | 4.013 |
| C-C | C[CH]CSC + [CH2]Br | 3.811 |
| C-C | CSC[CH]CBr + [CH3] | 3.715 |
| C-C | [CH2]SC + C[CH]CBr | 3.373 |
| C-S | C[S] + [CH2]C(C)CBr | 3.189 |
| C-S | [CH3] + CC(C[S])CBr | 3.173 |
| C-Br | [CH2]C(C)CSC + [Br] | 3.130 |

CSCC(C)CC(C)C

| bond | radicals formed | enthalpy of homolysis (eV) |
| --- | --- | --- |
| C-H | [CH2]C(C)CC(C)CSC + [H] | 4.414 |
| C-H | [CH2]C(CSC)CC(C)C + [H] | 4.400 |
| C-H | CSCC(C)[CH]C(C)C + [H] | 4.312 |
| C-H | CSCC(C)C[C](C)C + [H] | 4.186 |
| C-H | CSC[C](C)CC(C)C + [H] | 4.112 |
| C-H | [CH2]SCC(C)CC(C)C + [H] | 4.042 |
| C-H | CS[CH]C(C)CC(C)C + [H] | 4.032 |
| C-C | C[CH]CC(C)CSC + [CH3] | 3.806 |
| C-C | [CH2]C(C)CSC + C[CH]C | 3.788 |
| C-C | CSC[CH]CC(C)C + [CH3] | 3.770 |
| C-C | C[CH]CSC + [CH2]C(C)C | 3.735 |
| C-C | [CH2]SC + C[CH]CC(C)C | 3.464 |
| C-S | C[S] + [CH2]C(C)CC(C)C | 3.178 |
| C-S | [CH3] + CC(C)CC(C)C[S] | 3.159 |

CSCC(C)CC(N)=O

| bond | radicals formed | enthalpy of homolysis (eV) |
| --- | --- | --- |
| N-H | CSCC(C)CC([NH])=O + [H] | 4.895 |
| C-H | [CH2]C(CSC)CC(N)=O + [H] | 4.431 |
| C-N | CSCC(C)C[C]=O + [NH2] | 4.320 |
| C-H | CSC[C](C)CC(N)=O + [H] | 4.157 |
| C-H | CSCC(C)[CH]C(N)=O + [H] | 4.122 |
| C-H | [CH2]SCC(C)CC(N)=O + [H] | 4.086 |
| C-H | CS[CH]C(C)CC(N)=O + [H] | 4.071 |
| C-C | [CH2]C(C)CSC + N[C]=O | 3.861 |
| C-C | CSC[CH]CC(N)=O + [CH3] | 3.822 |
| C-C | C[CH]CSC + [CH2]C(N)=O | 3.690 |
| C-C | [CH2]SC + C[CH]CC(N)=O | 3.549 |
| C-S | C[S] + [CH2]C(C)CC(N)=O | 3.233 |
| C-S | [CH3] + CC(C[S])CC(N)=O | 3.184 |

CSCC(C)CCO

| bond | radicals formed | enthalpy of homolysis (eV) |
| --- | --- | --- |
| O-H | CSCC(C)CC[O] + [H] | 4.599 |
| C-H | [CH2]C(CCO)CSC + [H] | 4.411 |
| C-H | CSCC(C)[CH]CO + [H] | 4.324 |
| C-H | CSC[C](C)CCO + [H] | 4.158 |
| C-O | [CH2]CC(C)CSC + [OH] | 4.107 |
| C-H | [CH2]SCC(C)CCO + [H] | 4.103 |
| C-H | CSCC(C)C[CH]O + [H] | 4.060 |
| C-H | CS[CH]C(C)CCO + [H] | 4.023 |
| C-C | C[CH]CSC + [CH2]CO | 3.796 |
| C-C | [CH2]C(C)CSC + [CH2]O | 3.790 |
| C-C | CSC[CH]CCO + [CH3] | 3.787 |
| C-C | [CH2]SC + C[CH]CCO | 3.515 |
| C-S | C[S] + [CH2]C(C)CCO | 3.208 |
| C-S | [CH3] + CC(C[S])CCO | 3.193 |